Bond lengths and angles, computed (gas phase, atoms numbered as in the SMILES, hydrogens last)

OCCC(=S)OCCl:

bond: length (Å)
O1-C2: 1.408
C2-C3: 1.535
C3-C4: 1.495
C4=S5: 1.628
C4-O6: 1.348
O6-C7: 1.407
C7-Cl8: 1.773
O1-H9: 0.963
C2-H10: 1.088
C2-H11: 1.095
C3-H12: 1.089
C3-H13: 1.087
C7-H14: 1.085
C7-H15: 1.082

angle: value (degrees)
O1-C2-C3: 112.9
C2-C3-C4: 109.9
C3-C4-S5: 125.0
C3-C4-O6: 109.6
S5-C4-O6: 125.3
C4-O6-C7: 118.8
O6-C7-Cl8: 110.9

CS[C@@H]1CCC[C@@H](O)N1:

bond: length (Å)
C1-S2: 1.803
S2-C3: 1.806
C3-C4: 1.520
C4-C5: 1.526
C5-C6: 1.523
C6-C7: 1.521
C7-O8: 1.436
C7-N9: 1.435
N9-C3: 1.462
C1-H10: 1.087
C1-H11: 1.087
C1-H12: 1.087
C3-H13: 1.096
C4-H14: 1.092
C4-H15: 1.089
C5-H16: 1.092
C5-H17: 1.090
C6-H18: 1.092
C6-H19: 1.092
C7-H20: 1.093
O8-H21: 0.960
N9-H22: 1.012

angle: value (degrees)
C1-S2-C3: 101.1
S2-C3-C4: 113.9
S2-C3-N9: 109.8
C4-C3-N9: 109.3
C3-C4-C5: 110.0
C4-C5-C6: 110.0
C5-C6-C7: 111.0
C6-C7-O8: 111.0
C6-C7-N9: 110.4
O8-C7-N9: 108.9
C7-N9-C3: 114.2

CS[C@@H]1CCC[C@H](O)N1:

bond: length (Å)
C1-S2: 1.800
S2-C3: 1.860
C3-C4: 1.523
C4-C5: 1.525
C5-C6: 1.524
C6-C7: 1.523
C7-O8: 1.423
C7-N9: 1.448
N9-C3: 1.439
C1-H10: 1.087
C1-H11: 1.089
C1-H12: 1.088
C3-H13: 1.090
C4-H14: 1.090
C4-H15: 1.092
C5-H16: 1.092
C5-H17: 1.090
C6-H18: 1.089
C6-H19: 1.092
C7-H20: 1.089
O8-H21: 0.966
N9-H22: 1.010

angle: value (degrees)
C1-S2-C3: 99.1
S2-C3-C4: 106.8
S2-C3-N9: 116.7
C4-C3-N9: 110.2
C3-C4-C5: 111.1
C4-C5-C6: 109.9
C5-C6-C7: 111.8
C6-C7-O8: 112.2
C6-C7-N9: 109.5
O8-C7-N9: 114.0
C7-N9-C3: 117.6

COC(=O)c1cccc2ccc(Br)cc12:

bond: length (Å)
C1-O2: 1.431
O2-C3: 1.344
C3=O4: 1.208
C3-C5: 1.490
C5:C6: 1.379
C6:C7: 1.407
C7:C8: 1.369
C8:C9: 1.415
C9:C10: 1.417
C10:C11: 1.368
C11:C12: 1.409
C12-Br13: 1.889
C12:C14: 1.369
C14:C15: 1.421
C15:C5: 1.432
C15:C9: 1.422
C1-H16: 1.084
C1-H17: 1.087
C1-H18: 1.087
C6-H19: 1.079
C7-H20: 1.080
C8-H21: 1.082
C10-H22: 1.082
C11-H23: 1.079
C14-H24: 1.076

angle: value (degrees)
C1-O2-C3: 114.1
O2-C3-O4: 122.3
O2-C3-C5: 111.9
O4-C3-C5: 125.8
C3-C5-C6: 118.5
C3-C5-C15: 121.5
C6-C5-C15: 120.0
C5-C6-C7: 121.4
C6-C7-C8: 119.8
C7-C8-C9: 120.7
C8-C9-C10: 120.2
C8-C9-C15: 120.1
C10-C9-C15: 119.7
C9-C10-C11: 121.2